Conformers, computed (isolated molecules, atoms numbered as in the SMILES, hydrogens last, ±0.1 kcal/mol)

CC(=O)OOC(=O)CC(N)=O:

conformer: shape | relative energy (kcal/mol)
1: C1-C2-O4-O5 -177°; C2-O4-O5-C6 79°; O4-O5-C6-O7 0°; O5-C6-C8-C9 89°; C6-C8-C9-N10 -20°; hydrogen bond N10-H···O3 2.01 Å | 0.00
2: C1-C2-O4-O5 -179°; C2-O4-O5-C6 78°; O4-O5-C6-O7 2°; O5-C6-C8-C9 -144°; C6-C8-C9-N10 -32°; hydrogen bond N10-H···O7 2.04 Å | 1.17
3: C1-C2-O4-O5 -179°; C2-O4-O5-C6 79°; O4-O5-C6-O7 -1°; O5-C6-C8-C9 137°; C6-C8-C9-N10 32°; hydrogen bond N10-H···O7 2.05 Å | 1.43

CSCOC(=O)CNC(C)=O:

1: C1-S2-C3-O4 -73°; S2-C3-O4-C5 107°; C3-O4-C5-O6 7°; O4-C5-C7-N8 27°; C5-C7-N8-C9 60° | 0.00
2: C1-S2-C3-O4 69°; S2-C3-O4-C5 179°; C3-O4-C5-O6 -1°; O4-C5-C7-N8 180°; C5-C7-N8-C9 175° | 0.63
3: C1-S2-C3-O4 -70°; S2-C3-O4-C5 171°; C3-O4-C5-O6 1°; O4-C5-C7-N8 162°; C5-C7-N8-C9 -70° | 1.18
4: C1-S2-C3-O4 -70°; S2-C3-O4-C5 -178°; C3-O4-C5-O6 2°; O4-C5-C7-N8 170°; C5-C7-N8-C9 -75° | 1.18
5: C1-S2-C3-O4 -71°; S2-C3-O4-C5 173°; C3-O4-C5-O6 1°; O4-C5-C7-N8 166°; C5-C7-N8-C9 -75° | 1.21

C[S@@](=O)C1=C[C@@H]1c1ccc(Cl)cc1:

1: C1-S2-C4-C5 -133°; C5-C6-C7-C8 -32° | 0.00
2: C1-S2-C4-C5 125°; C5-C6-C7-C8 -16° | 0.41

C[S@@](=O)C1=C[C@H]1c1ccc(Cl)cc1:

1: C1-S2-C4-C5 -130°; C5-C6-C7-C8 -163° | 0.00
2: C1-S2-C4-C5 -174°; C5-C6-C7-C8 -132° | 0.95
3: C1-S2-C4-C5 169°; C5-C6-C7-C8 54° | 0.99
4: C1-S2-C4-C5 35°; C5-C6-C7-C8 -152° | 1.99

CS(=O)(=O)CC(=O)c1cnc(N)c(NN)n1:

1: C1-S2-C5-C6 -68°; S2-C5-C6-O7 87°; C5-C6-C8-C9 -180°; N10-C11-N12-H23 147°; C11-C13-N14-N15 -168° | 0.00
2: C1-S2-C5-C6 70°; S2-C5-C6-O7 -85°; C5-C6-C8-C9 -176°; N10-C11-N12-H23 146°; C11-C13-N14-N15 -175° | 0.34
3: C1-S2-C5-C6 -121°; S2-C5-C6-O7 113°; C5-C6-C8-C9 -177°; N10-C11-N12-H23 -13°; C11-C13-N14-N15 177° | 1.90
4: C1-S2-C5-C6 63°; S2-C5-C6-O7 -85°; C5-C6-C8-C9 -12°; N10-C11-N12-H23 -147°; C11-C13-N14-N15 174° | 3.73

C[C@@H](O)c1c(Oc2[nH]ncc2C(N)=O)c(P(C)C)nc2ncoc12:

1: C1-C2-O3-H29 -175°; C1-C2-C4-C5 112°; C4-C5-O6-C7 119°; C5-O6-C7-N8 135°; C10-C11-C12-N13 -22°; hydrogen bond O3-H···O14 1.93 Å | 0.00
2: C1-C2-O3-H29 -180°; C1-C2-C4-C5 115°; C4-C5-O6-C7 112°; C5-O6-C7-N8 150°; C10-C11-C12-N13 -32°; hydrogen bond O3-H···O14 1.93 Å | 0.84
3: C1-C2-O3-H29 42°; C1-C2-C4-C5 -80°; C4-C5-O6-C7 93°; C5-O6-C7-N8 37°; C10-C11-C12-N13 20°; hydrogen bond O3-H···O14 1.84 Å | 1.63
4: C1-C2-O3-H29 -53°; C1-C2-C4-C5 137°; C4-C5-O6-C7 92°; C5-O6-C7-N8 -46°; C10-C11-C12-N13 20°; hydrogen bond N8-H···O3 1.98 Å | 4.63